## Tautomeric equilibria (calculated, isolated molecules, 298.15 K, ±1.5 kJ/mol)

tautomer A: tautomer B | ΔH (A to B) (kJ/mol) | ΔG (A to B) (kJ/mol)
- CC(O)=C(C)OO: CC(=O)C(C)OO | -37 | -33
- C=C(O)C(C)OO: CC(=O)C(C)OO | -50 | -52
- CC(O)=CC(C)OO: CC(=O)CC(C)OO | -38 | -38
- C=C(O)CC(C)OO: CC(=O)CC(C)OO | -48 | -51